Electron affinities of radicals, calculated (isolated molecules, 298.15 K, machine-learned potential, ±0.5 kcal/mol):

radical	anion	electron affinity (kcal/mol)
O=C1CCC[C]1CO	O=C1CCC[C-]1CO	45.6
O=C1[CH]CCC1CO	O=C1[CH-]CCC1CO	49.7
[CH2]S(=O)CC(=O)N(C)CCl	[CH2-]S(=O)CC(=O)N(C)CCl	51.2
[O]CC1CCCC1=O	O=C1CCCC1C[O-]	52.1
C=Cc1cc2ccc([O])cc2o1	C=Cc1cc2ccc([O-])cc2o1	53.8
[CH2]C(=O)Nc1cc(N)c(CO)c(S(=O)(=O)NC(F)F)c1NN	[CH2-]C(=O)Nc1cc(N)c(CO)c(S(=O)(=O)NC(F)F)c1NN	55.2
CC(=O)Nc1cc(N)c(CO)c(S(=O)(=O)NC(F)F)c1[N]N	CC(=O)Nc1cc(N)c(CO)c(S(=O)(=O)NC(F)F)c1[N-]N	55.9
C1=NC=C(Oc2ccccc2)[N]1	c1ccc(Oc2cnc[n-]2)cc1	60.6
CN(CCl)C(=O)[CH]S(C)=O	CN(CCl)C(=O)[CH-]S(C)=O	65.3
CC(=O)Nc1cc([NH])c(CO)c(S(=O)(=O)NC(F)F)c1NN	CC(=O)Nc1cc([NH-])c(CO)c(S(=O)(=O)NC(F)F)c1NN	70.2
CC(=O)[N]c1cc(N)c(CO)c(S(=O)(=O)NC(F)F)c1NN	CC(=O)[N-]c1cc(N)c(CO)c(S(=O)(=O)NC(F)F)c1NN	77.2
CC(=O)Nc1cc(N)c(CO)c(S(=O)(=O)[N]C(F)F)c1NN	CC(=O)Nc1cc(N)c(CO)c(S(=O)(=O)[N-]C(F)F)c1NN	86.3
N=CC([O])=O	N=CC(=O)[O-]	92.5